Vibrations, calculated (gas phase, harmonic)

**CC(=O)Cn1ccc(=O)cc1, C8H9NO2**

Frequencies (harmonic, cm-1): 19, 51, 65, 144, 151, 284, 332, 357, 419, 445, 461, 470, 513, 558, 650, 722, 773, 803, 817, 838, 856, 858, 965, 972, 1008, 1022, 1051, 1114, 1205, 1230, 1248, 1265, 1272, 1353, 1400, 1404, 1443, 1466, 1470, 1482, 1511, 1594, 1671, 1713, 1783, 3044, 3068, 3112, 3128, 3172, 3193, 3196, 3222, 3224
Zero-point energy: 4.314 eV
Entropy at 298.15 K (vibrations below 60 cm^-1 counted as 60): 420.9 J/(mol K)
Rotational constants (GHz): 2.955, 0.595, 0.583

**CC(C)(C)n1ccc(=O)cc1, C9H13NO**

Frequencies (harmonic, cm-1): 46, 72, 172, 226, 230, 262, 307, 351, 357, 362, 426, 435, 443, 488, 499, 503, 654, 672, 722, 800, 832, 850, 856, 938, 951, 964, 968, 976, 1023, 1049, 1060, 1114, 1140, 1212, 1257, 1268, 1269, 1285, 1379, 1410, 1416, 1436, 1452, 1487, 1492, 1495, 1498, 1518, 1518, 1530, 1584, 1662, 1709, 3043, 3044, 3048, 3123, 3124, 3127, 3130, 3132, 3133, 3210, 3213, 3230, 3258
Zero-point energy: 5.607 eV
Entropy at 298.15 K (vibrations below 60 cm^-1 counted as 60): 417.3 J/(mol K)
Rotational constants (GHz): 2.590, 0.682, 0.612